Conformers of CS(=O)(=O)[C@@H]1CC(=O)N(C(=O)O)C1 (computed, isolated molecules, atoms numbered as in the SMILES, hydrogens last, ±0.1 kcal/mol)

conformer,shape,energy above the lowest (kcal/mol)
1,C1-S2-C5-C6 178°; C7-N9-C10-O11 -177°; N9-C10-O12-H20 -2°; hydrogen bond O12-H···O8 1.71 Å,0.00
2,C1-S2-C5-C6 61°; C7-N9-C10-O11 178°; N9-C10-O12-H20 1°; hydrogen bond O12-H···O8 1.71 Å,0.07
3,C1-S2-C5-C6 -178°; C7-N9-C10-O11 180°; N9-C10-O12-H20 0°; hydrogen bond O12-H···O8 1.72 Å,0.34
4,C1-S2-C5-C6 -68°; C7-N9-C10-O11 -177°; N9-C10-O12-H20 -1°; hydrogen bond O12-H···O8 1.72 Å,0.39
5,C1-S2-C5-C6 -71°; C7-N9-C10-O11 177°; N9-C10-O12-H20 1°; hydrogen bond O12-H···O8 1.72 Å,0.84